**Isomers (computed, isolated molecules, 298.15 K)**

C12H13BrClFN2O2 (±0.013 eV)

isomer	enthalpy above the lowest of these (eV)
C[C@@](F)(c1cccc(/C(Cl)=N\O)c1Br)[C@H]1CCNO1	0.089
C[C@@](F)(c1cccc(/C(Cl)=N\O)c1Br)[C@@H]1CCNO1	0.034
C[C@@](F)(c1cccc(/C(Cl)=N/O)c1Br)[C@@H]1CCNO1	0.002
C[C@@](F)(c1cccc(/C(Cl)=N/O)c1Br)[C@H]1CCNO1	0.000

C9H10ClNO4 (±0.03 eV)

isomer	enthalpy above the lowest of these (eV)
O=[N+]([O-])COCOCc1ccc(Cl)cc1	0.896
CO[C@@](O)(CCl)c1ccc([N+](=O)[O-])cc1	0.290
O=[N+]([O-])[C@@H](O)[C@@H](O)Cc1ccc(Cl)cc1	0.000

C2H3BrN2O3 (±0.008 eV)

isomer	enthalpy above the lowest of these (eV)
O=[N+]([O-])/C(CBr)=N\O	0.057
O=[N+]([O-])/C(CBr)=N/O	0.000

C6H9BO4 (±0.009 eV)

isomer	enthalpy above the lowest of these (eV)
C=C(/C=C\B(O)O)C(=O)OC	0.081
C=C(/C=C/B(O)O)C(=O)OC	0.000